Effects of one substituent, computed (gas phase, 298.15 K, from a machine-learned potential, ±3 kJ/mol)

Bond dissociation enthalpy

substituent,molecule,product,bond dissociation enthalpy (kJ/mol)
benzyl,O=C(O)C(Cc1ccccc1)NC(F)F,O=[C]C(Cc1ccccc1)NC(F)F + [OH],458.7
H,O=C(O)CNC(F)F,O=[C]CNC(F)F + [OH],460.4
silyl,O=C(O)C([SiH3])NC(F)F,O=[C]C([SiH3])NC(F)F + [OH],457.5
trimethylsilyl,C[Si](C)(C)C(NC(F)F)C(=O)O,C[Si](C)(C)C([C]=O)NC(F)F + [OH],456.9
phenyl,O=C(O)C(NC(F)F)c1ccccc1,O=[C]C(NC(F)F)c1ccccc1 + [OH],461.4
chloro,O=C(O)C(Cl)NC(F)F,O=[C]C(Cl)NC(F)F + [OH],464.1
vinyl,C=CC(NC(F)F)C(=O)O,C=CC([C]=O)NC(F)F + [OH],462.1
2-oxopropyl,CC(=O)CC(NC(F)F)C(=O)O,CC(=O)CC([C]=O)NC(F)F + [OH],459.0

substituent,molecule,product,bond dissociation enthalpy (kJ/mol)
carboxy,N#CCOc1cccc(C(=O)O)c1,[CH2]C#N + [O]c1cccc(C(=O)O)c1,232.9
formyl,N#CCOc1cccc(C=O)c1,[CH2]C#N + [O]c1cccc(C=O)c1,233.5
benzyl,N#CCOc1cccc(Cc2ccccc2)c1,[CH2]C#N + [O]c1cccc(Cc2ccccc2)c1,229.7
ethyl,CCc1cccc(OCC#N)c1,CCc1cccc([O])c1 + [CH2]C#N,228.5
aminomethyl,N#CCOc1cccc(CN)c1,[CH2]C#N + NCc1cccc([O])c1,229.1
acetyl,CC(=O)c1cccc(OCC#N)c1,CC(=O)c1cccc([O])c1 + [CH2]C#N,231.6
chloro,N#CCOc1cccc(Cl)c1,[CH2]C#N + [O]c1cccc(Cl)c1,230.7
methylsulfonyl,CS(=O)(=O)c1cccc(OCC#N)c1,CS(=O)(=O)c1cccc([O])c1 + [CH2]C#N,239.9
nitro,N#CCOc1cccc([N+](=O)[O-])c1,[CH2]C#N + [O]c1cccc([N+](=O)[O-])c1,236.8
isopropyl,CC(C)c1cccc(OCC#N)c1,CC(C)c1cccc([O])c1 + [CH2]C#N,228.7
bromo,N#CCOc1cccc(Br)c1,[CH2]C#N + [O]c1cccc(Br)c1,230.6
methoxy,COc1cccc(OCC#N)c1,COc1cccc([O])c1 + [CH2]C#N,223.8

Imine formation with methylamine with CN

substituent,molecule,product,reaction enthalpy (kJ/mol)
H,O=CCCc1ccccc1,CN=CCCc1ccccc1 + O,-20.2
methoxymethyl,COCC(C=O)Cc1ccccc1,CN=CC(COC)Cc1ccccc1 + O,-20.2
cyanomethyl,N#CCC(C=O)Cc1ccccc1,CN=CC(CC#N)Cc1ccccc1 + O,-25.9
2-thienyl,O=CC(Cc1ccccc1)c1cccs1,CN=CC(Cc1ccccc1)c1cccs1 + O,-20.0
vinyl,C=CC(C=O)Cc1ccccc1,C=CC(C=NC)Cc1ccccc1 + O,-19.7
tert-butyl,CC(C)(C)C(C=O)Cc1ccccc1,CN=CC(Cc1ccccc1)C(C)(C)C + O,-22.1
4-fluorophenyl,O=CC(Cc1ccccc1)c1ccc(F)cc1,CN=CC(Cc1ccccc1)c1ccc(F)cc1 + O,-17.8